Computed heats of reaction (isolated molecules, 298.15 K, ±3 kJ/mol):

| reaction | type | heat of reaction (kJ/mol) | Gibbs energy of reaction (kJ/mol) | log10 K |
| --- | --- | --- | --- | --- |
| COCc1cc(-c2ccc(F)cc2)on1 + O[N+](=O)[O-] (nitric acid) = COCc1noc(-c2ccc(F)cc2)c1[N+](=O)[O-] + O (water) | nitration of the aromatic ring with nitric acid | -92 | -85 | 14.8 |
| COCc1cc(-c2ccc(F)cc2)on1 + O[N+](=O)[O-] (nitric acid) = COCc1cc(-c2ccc(F)c([N+](=O)[O-])c2)on1 + O (water) | nitration of the aromatic ring with nitric acid | -93 | -87 | 15.2 |
| COCc1cc(C(C)=O)on1 + O[N+](=O)[O-] (nitric acid) = COCc1noc(C(C)=O)c1[N+](=O)[O-] + O (water) | nitration of the aromatic ring with nitric acid | -77 | -71 | 12.5 |
| COCc1cc(C(C)=O)on1 + NO (hydroxylamine) = COCc1cc(C(C)=NO)on1 + O (water) | oxime formation | -50 | -41 | 7.1 |
| COc1cc(-c2ccccc2)on1 + ClCl (chlorine) = ClCOc1cc(-c2ccccc2)on1 + Cl (hydrogen chloride) | chlorination of a saturated carbon | -118 | -114 | 20.1 |
| COc1cc(-c2ccccc2)on1 + ClCl (chlorine) = COc1cc(-c2cccc(Cl)c2)on1 + Cl (hydrogen chloride) | chlorination of the aromatic ring | -121 | -119 | 20.9 |